Computed electron affinities of radicals (isolated molecules, 298.15 K, from a machine-learned potential, ±0.02 eV)

radical: anion, electron affinity (eV)
[C]#CC1CC(C)CCC1=O: [C-]#CC1CC(C)CCC1=O, 3.311
C#C[C]1CC(C)CCC1=O: C#C[C-]1CC(C)CCC1=O, 1.951
C#CC1CC(C)C[CH]C1=O: C#CC1CC(C)C[CH-]C1=O, 1.832
CN(C)COC(=O)[C](O)N(C)C: CN(C)COC(=O)[C-](O)N(C)C, 1.011
CN(C)COC(=O)C([O])N(C)C: CN(C)COC(=O)C([O-])N(C)C, 2.640
[NH]C(=O)c1ccc(-c2ccccc2)nc1: [NH-]C(=O)c1ccc(-c2ccccc2)nc1, 3.301